## Enthalpies of homolysis of CCC1CCC=C1C(N)=O (calculated, gas phase, 298.15 K, ±0.5 kcal/mol)

bond,radicals formed,enthalpy of homolysis (kcal/mol)
C-C,[CH2]C (ethyl radical) + NC(=O)C1=CCC[CH]1,74.9
C-H,CCC1C[CH]C=C1C(N)=O + [H] (hydrogen atom),81.8
C-H,CC[C]1CCC=C1C(N)=O + [H] (hydrogen atom),84.6
C-C,[CH3] (methyl radical) + [CH2]C1CCC=C1C(N)=O,89.7
C-H,CCC1[CH]CC=C1C(N)=O + [H] (hydrogen atom),97.2
C-N,CCC1CCC=C1[C]=O + [NH2] (amino radical),97.3
C-H,C[CH]C1CCC=C1C(N)=O + [H] (hydrogen atom),98.7
C-H,[CH2]CC1CCC=C1C(N)=O + [H] (hydrogen atom),101.3
C-C,CCC1[C]=CCC1 + N[C]=O,103.0
N-H,CCC1CCC=C1C([NH])=O + [H] (hydrogen atom),110.6
C-H,CCC1CC[C]=C1C(N)=O + [H] (hydrogen atom),112.5